Calculated heats of reaction (gas phase, 298.15 K, machine-learned potential, ±2 kJ/mol)

reaction: type | heat of reaction (kJ/mol) | ΔG (kJ/mol)
COC(=S)CS(C)(=O)=O + chlorine, ClCl → CS(=O)(=O)CC(=S)OCCl + hydrogen chloride, Cl: chlorination of a saturated carbon | -111.6 | -109.0
COC(=S)CS(C)(=O)=O + methane, C → CCS(C)(=O)=O + COC=S: exchange of groups with methane | 23.5 | 13.6
CC(C)C1C(C)C1F + methane, C → ethane, CC + CCC1C(C)C1F: exchange of groups with methane | 19.6 | 15.6
CC(C)C1C(C)C1F + methane, C → CC1C(C)C1F + propane, CCC: exchange of groups with methane | 20.8 | 13.7
CSc1ccc(F)nn1 + chlorine, ClCl → CSc1cc(Cl)c(F)nn1 + hydrogen chloride, Cl: chlorination of the aromatic ring | -108.2 | -106.3
CSc1ccc(F)nn1 + hydrogen peroxide, OO → CS(=O)c1ccc(F)nn1 + water, O: oxidation of the sulfur atom with hydrogen peroxide | -200.1 | -194.2
CN(C)COO + chlorine, ClCl → CN(C)C(Cl)OO + hydrogen chloride, Cl: chlorination of a saturated carbon | -143.1 | -142.3
CN(C)COO → N,N-dimethylformamide, CN(C)C=O + water, O: loss of water from the hydroperoxide | -310.4 | -359.4